Computed bond lengths and angles (isolated molecules, atoms numbered as in the SMILES, hydrogens last)

C#CC/C(O)=C\C(C)=O

| bond | length (Å) |
| --- | --- |
| C1#C2 | 1.206 |
| C2-C3 | 1.460 |
| C3-C4 | 1.514 |
| C4-O5 | 1.343 |
| C4=C6 | 1.348 |
| C6-C7 | 1.461 |
| C7-C8 | 1.509 |
| C7=O9 | 1.223 |

| angle | value (degrees) |
| --- | --- |
| C1-C2-C3 | 176.3 |
| C2-C3-C4 | 112.2 |
| C3-C4-O5 | 117.4 |
| C3-C4-C6 | 124.1 |
| O5-C4-C6 | 118.5 |
| C4-C6-C7 | 123.7 |
| C6-C7-C8 | 115.7 |
| C6-C7-O9 | 123.5 |
| C8-C7-O9 | 120.8 |

C#CCCC(=O)/C=C(/C)O

| bond | length (Å) |
| --- | --- |
| C1#C2 | 1.205 |
| C2-C3 | 1.461 |
| C3-C4 | 1.524 |
| C4-C5 | 1.509 |
| C5=O6 | 1.238 |
| C5-C7 | 1.443 |
| C7=C8 | 1.361 |
| C8-C9 | 1.488 |
| C8-O10 | 1.326 |

| angle | value (degrees) |
| --- | --- |
| C1-C2-C3 | 178.6 |
| C2-C3-C4 | 111.4 |
| C3-C4-C5 | 112.7 |
| C4-C5-O6 | 120.3 |
| C4-C5-C7 | 117.6 |
| O6-C5-C7 | 122.1 |
| C5-C7-C8 | 120.8 |
| C7-C8-C9 | 124.1 |
| C7-C8-O10 | 122.4 |
| C9-C8-O10 | 113.6 |

C#CCCC(=O)/C=C(\C)O

| bond | length (Å) |
| --- | --- |
| C1#C2 | 1.205 |
| C2-C3 | 1.461 |
| C3-C4 | 1.523 |
| C4-C5 | 1.517 |
| C5=O6 | 1.219 |
| C5-C7 | 1.468 |
| C7=C8 | 1.349 |
| C8-C9 | 1.485 |
| C8-O10 | 1.354 |

| angle | value (degrees) |
| --- | --- |
| C1-C2-C3 | 178.5 |
| C2-C3-C4 | 111.5 |
| C3-C4-C5 | 112.4 |
| C4-C5-O6 | 120.6 |
| C4-C5-C7 | 114.2 |
| O6-C5-C7 | 125.2 |
| C5-C7-C8 | 126.4 |
| C7-C8-C9 | 127.8 |
| C7-C8-O10 | 121.3 |
| C9-C8-O10 | 110.9 |